## Calculated reaction enthalpies from bond strengths (isolated molecules, 298.15 K, bond dissociation enthalpies in kJ/mol, from a machine-learned potential, ±1.9 kJ/mol)

C=CCC=NCO + ammonia, N → C=CN + CC=NCO: ΔH 14 kJ/mol
  broken: C-C in C=CCC=NCO 373, N-H in ammonia, N 449
  formed: C-N in C=CN 427, C-H in CC=NCO 381